**Bonds broken and formed, computed (gas phase, 298.15 K, bond dissociation enthalpies in kJ/mol, ±3 kJ/mol)**

CN(C)CC(=O)Nc1cccc(O)c1 + C → CNC(=O)CN(C)C + Oc1ccccc1
Broken: N-C in CN(C)CC(=O)Nc1cccc(O)c1 483.8, C-H in C 438.0
Formed: N-C in CNC(=O)CN(C)C 411.2, C-H in Oc1ccccc1 471.2
ΔH = 921.8 - 882.4 = 39.4 kJ/mol

CN(C)CC(=O)Nc1cccc(S(C)(=O)=O)c1 + Cl → CN(C)CCl + CS(=O)(=O)c1cccc(NC=O)c1
Broken: C-C in CN(C)CC(=O)Nc1cccc(S(C)(=O)=O)c1 348.0, Cl-H in Cl 431.1
Formed: C-Cl in CN(C)CCl 342.6, C-H in CS(=O)(=O)c1cccc(NC=O)c1 394.8
ΔH = 779.1 - 737.4 = 41.7 kJ/mol